## Conformers, computed (gas phase, atoms numbered as in the SMILES, hydrogens last, ±0.1 kcal/mol)

### C(=C\[C@@H]1CO1)/C=N/C1CCC1

{"conformer": "1", "shape": "C1-C2-C3-C4 -151°; C2-C1-C6-N7 -179°; C6-N7-C8-C9 130°", "delta_e_kcal_per_mol": 0.00}
{"conformer": "2", "shape": "C1-C2-C3-C4 -150°; C2-C1-C6-N7 -179°; C6-N7-C8-C9 132°", "delta_e_kcal_per_mol": 0.70}
{"conformer": "3", "shape": "C1-C2-C3-C4 67°; C2-C1-C6-N7 180°; C6-N7-C8-C9 129°", "delta_e_kcal_per_mol": 0.81}
{"conformer": "4", "shape": "C1-C2-C3-C4 -151°; C2-C1-C6-N7 -6°; C6-N7-C8-C9 130°", "delta_e_kcal_per_mol": 2.53}
{"conformer": "5", "shape": "C1-C2-C3-C4 -38°; C2-C1-C6-N7 180°; C6-N7-C8-C9 132°", "delta_e_kcal_per_mol": 3.06}

### C(=C/Cc1ccccc1)/C=N\c1cccs1

{"conformer": "1", "shape": "C1-C2-C3-C4 117°; C2-C3-C4-C5 -60°; C2-C1-C10-N11 173°; C10-N11-C12-C13 -46°", "delta_e_kcal_per_mol": 0.00}
{"conformer": "2", "shape": "C1-C2-C3-C4 118°; C2-C3-C4-C5 119°; C2-C1-C10-N11 165°; C10-N11-C12-C13 163°", "delta_e_kcal_per_mol": 0.07}

### C(=C\Cc1ccccc1)/C=N/c1cccs1

{"conformer": "1", "shape": "C1-C2-C3-C4 -119°; C2-C3-C4-C5 61°; C2-C1-C10-N11 -180°; C10-N11-C12-C13 33°", "delta_e_kcal_per_mol": 0.00}
{"conformer": "2", "shape": "C1-C2-C3-C4 118°; C2-C3-C4-C5 -70°; C2-C1-C10-N11 179°; C10-N11-C12-C13 31°", "delta_e_kcal_per_mol": 0.00}
{"conformer": "3", "shape": "C1-C2-C3-C4 121°; C2-C3-C4-C5 125°; C2-C1-C10-N11 180°; C10-N11-C12-C13 33°", "delta_e_kcal_per_mol": 0.01}
{"conformer": "4", "shape": "C1-C2-C3-C4 120°; C2-C3-C4-C5 107°; C2-C1-C10-N11 -179°; C10-N11-C12-C13 -30°", "delta_e_kcal_per_mol": 0.03}
{"conformer": "5", "shape": "C1-C2-C3-C4 121°; C2-C3-C4-C5 93°; C2-C1-C10-N11 179°; C10-N11-C12-C13 31°", "delta_e_kcal_per_mol": 0.13}

### C(/C=C/Oc1ccccc1)=N/[C@@H]1CO1

{"conformer": "1", "shape": "N11-C1-C2-C3 178°; C2-C3-O4-C5 -1°; C3-O4-C5-C6 -84°; C1-N11-C12-C13 109°", "delta_e_kcal_per_mol": 0.00}
{"conformer": "2", "shape": "N11-C1-C2-C3 178°; C2-C3-O4-C5 2°; C3-O4-C5-C6 86°; C1-N11-C12-C13 102°", "delta_e_kcal_per_mol": 0.03}
{"conformer": "3", "shape": "N11-C1-C2-C3 177°; C2-C3-O4-C5 -161°; C3-O4-C5-C6 -147°; C1-N11-C12-C13 105°", "delta_e_kcal_per_mol": 0.18}
{"conformer": "4", "shape": "N11-C1-C2-C3 178°; C2-C3-O4-C5 -158°; C3-O4-C5-C6 34°; C1-N11-C12-C13 103°", "delta_e_kcal_per_mol": 0.19}
{"conformer": "5", "shape": "N11-C1-C2-C3 -179°; C2-C3-O4-C5 3°; C3-O4-C5-C6 84°; C1-N11-C12-C13 -121°", "delta_e_kcal_per_mol": 1.13}

### C(=C/Oc1ccccc1)/C=N/[C@@H]1CO1

{"conformer": "1", "shape": "C1-C2-O3-C4 -158°; C2-O3-C4-C5 31°; C2-C1-C10-N11 -178°; C10-N11-C12-C13 78°", "delta_e_kcal_per_mol": 0.00}
{"conformer": "2", "shape": "C1-C2-O3-C4 -154°; C2-O3-C4-C5 -150°; C2-C1-C10-N11 -179°; C10-N11-C12-C13 -152°", "delta_e_kcal_per_mol": 1.12}
{"conformer": "3", "shape": "C1-C2-O3-C4 159°; C2-O3-C4-C5 -33°; C2-C1-C10-N11 178°; C10-N11-C12-C13 -153°", "delta_e_kcal_per_mol": 1.14}

### C(=C/Oc1ccccc1)/C=N\[C@@H]1CO1

{"conformer": "1", "shape": "C1-C2-O3-C4 159°; C2-O3-C4-C5 -32°; C2-C1-C10-N11 174°; C10-N11-C12-C13 106°", "delta_e_kcal_per_mol": 0.00}
{"conformer": "2", "shape": "C1-C2-O3-C4 -156°; C2-O3-C4-C5 -150°; C2-C1-C10-N11 180°; C10-N11-C12-C13 102°", "delta_e_kcal_per_mol": 0.00}